## Computed bonds broken and formed (gas phase, 298.15 K, bond dissociation enthalpies in kcal/mol, from a machine-learned potential, ±0.7 kcal/mol)

CC#CC=CC=CC=Cc1ccc(N)cc1 + OO (hydrogen peroxide) → CC#CC=CO + Nc1ccc(C=CC=CO)cc1: ΔH -52.6 kcal/mol
  broken: C-C in CC#CC=CC=CC=Cc1ccc(N)cc1 121.8, O-O in OO (hydrogen peroxide) 50.1
  formed: C-O in CC#CC=CO 114.9, C-O in Nc1ccc(C=CC=CO)cc1 109.6